## Calculated reaction energies (gas phase, 298.15 K, ±0.03 eV)

| reaction | ΔH (eV) |
| --- | --- |
| C=CCCCCOC(C)=O + water (O) → CC(=O)OCCCCC(C)O | -0.521 |
| C=CCCCCOC(C)=O + hydrogen bromide (Br) → CC(=O)OCCCCC(C)Br | -0.864 |
| CS(=O)(=O)OCc1ccc(C#N)cc1 + nitric acid (O[N+](=O)[O-]) → CS(=O)(=O)OCc1ccc(C#N)c([N+](=O)[O-])c1 + water (O) | -1.000 |
| CS(=O)(=O)OCc1ccc(C#N)cc1 + water (O) → CS(=O)(=O)OCc1ccc(C(N)=O)cc1 | -0.769 |
| CS(=O)(=O)CNC(=O)OCN + water (O) → CS(=O)(=O)CN + NCOC(=O)O | 0.382 |
| CS(=O)(=O)CNC(=O)OCN + water (O) → CS(=O)(=O)CNC(=O)O + NCO | 0.237 |
| N#Cc1cccc(S(=O)(=O)NCBr)c1 + nitric acid (O[N+](=O)[O-]) → N#Cc1cc([N+](=O)[O-])cc(S(=O)(=O)NCBr)c1 + water (O) | -1.123 |
| N#Cc1cccc(S(=O)(=O)NCBr)c1 + water (O) → NC(=O)c1cccc(S(=O)(=O)NCBr)c1 | -0.840 |